Geometry (calculated, isolated molecules, Å, at the energy minimum)

36
C12H21NOS
C -3.34 -0.24 0.54
H 1.58 -1.47 1.42
H 4.47 0.96 -0.38
O -3.41 -1.26 1.53
H -3.34 0.75 1.02
H -1.93 1.68 -0.87
H -4.24 -0.32 -0.06
H -1.00 -2.32 1.26
C 2.64 2.00 -0.09
C 0.44 -0.60 -0.17
H 3.13 2.91 -0.44
H -2.83 0.71 -2.02
C -0.69 0.50 -2.17
H -0.76 -0.46 -2.70
H -2.14 -1.36 -0.82
H 2.62 2.03 1.00
H 3.74 -0.75 0.90
S 0.93 2.12 -0.71
N -1.02 -1.39 1.67
H 3.31 0.70 -1.65
H 1.40 0.14 -1.93
H 3.10 -1.37 -0.59
C -1.96 0.71 -1.36
H -2.22 -0.24 2.87
C -2.09 -0.39 -0.31
C 1.63 -0.59 0.78
C -2.26 -1.21 2.36
C 3.01 -0.55 0.12
H 1.52 0.26 1.46
C 3.41 0.78 -0.57
C -0.87 -0.40 0.60
H -0.81 0.58 1.10
H -2.40 -2.01 3.09
C 0.57 0.43 -1.29
H 0.39 -1.58 -0.66
H -0.56 1.28 -2.92
SMILES: C1CC[C@H]2[C@@H]3NCOC[C@H]3CC[C@H]2SC1

36
C12H21NOS
C -1.29 -1.81 -1.14
H -1.40 1.17 0.17
H 1.97 0.00 1.39
S -1.31 -0.44 2.75
H 1.12 2.07 -3.72
C -0.92 -0.53 -1.87
H 0.90 2.29 0.41
O -0.04 0.43 -3.92
C 0.48 1.57 1.11
H -1.10 -1.29 -3.89
H 1.01 -0.30 -0.96
N 0.48 1.50 -1.82
C 0.91 1.16 -3.15
H -0.41 -2.45 -1.07
H 0.83 1.49 3.81
H 0.15 -1.28 1.10
H 0.75 -1.51 3.25
H 0.06 -0.67 4.63
C 0.09 0.30 -1.08
H -0.14 2.14 1.82
H 1.83 0.56 -3.07
H -2.01 -2.42 0.81
C -0.77 -0.68 1.03
C 1.26 0.59 3.35
H 0.52 -1.42 -3.20
C 0.30 -0.57 3.57
H 2.17 0.36 3.90
H -0.31 2.13 -1.88
H -1.82 0.09 -1.98
H -2.04 -2.36 -1.71
C -0.37 -0.78 -3.26
C -0.45 0.64 0.32
C 1.61 0.91 1.90
H -2.74 -0.94 0.20
C -1.80 -1.50 0.26
H 2.46 1.59 1.92
SMILES: C1CC[C@H]2[C@@H]3NCOC[C@H]3CC[C@@H]2SC1

42
C14H26N2
H 1.28 -1.82 1.31
C 0.63 -0.46 -0.22
H -0.13 2.75 0.96
C 1.62 -1.50 0.32
C 0.33 0.65 0.82
H -0.30 3.23 -1.48
H 2.87 0.98 -0.33
H -2.98 -3.36 -0.34
H 3.58 -1.54 1.22
C -2.00 2.03 -1.01
C 3.26 0.48 0.56
H -0.09 1.55 -1.85
C -0.63 -1.21 -0.70
H 0.81 1.05 2.76
C -2.49 0.64 -0.61
C -1.84 -0.51 -1.38
H 1.08 -0.00 -1.10
H -0.27 -1.90 -1.47
H -1.58 -0.16 -2.38
H 1.30 2.39 0.03
H -2.38 0.50 0.47
H 3.60 -1.32 -0.51
N 1.24 0.58 1.98
H -1.36 -1.56 1.33
C -0.49 2.22 -1.10
H -3.50 -1.89 0.47
H -2.49 -2.24 -2.21
H -2.43 2.26 -1.99
H -2.42 2.77 -0.32
N -2.82 -1.60 -1.50
H -0.64 0.44 1.26
C 0.28 2.06 0.21
H -0.79 -3.01 0.53
C 3.08 -1.03 0.40
H -3.56 0.59 -0.81
C -1.33 -2.08 0.37
H 4.32 0.71 0.60
C 2.60 1.07 1.80
H 3.16 0.76 2.69
C -2.75 -2.30 -0.20
H 1.57 -2.38 -0.33
H 2.67 2.16 1.74
SMILES: C1CC[C@H]2[C@H]3CCN[C@H]3CCCC[C@@H]2NC1

42
C14H26N2
H -0.86 2.66 -0.60
H 1.46 0.34 -2.53
H 1.22 -2.04 -2.30
C 0.53 1.16 1.45
N -0.65 -1.01 -2.48
H -1.40 1.88 3.31
H -1.47 -3.24 -1.62
H 1.39 0.61 1.07
C 0.41 -1.70 0.34
C -0.39 -3.28 -1.53
H 2.02 2.56 -1.58
C -1.39 -0.05 2.35
C 0.04 -3.12 -0.07
H -1.13 0.75 -1.58
N 0.55 1.06 2.92
H -1.47 1.21 0.64
H -0.03 3.21 1.61
H -0.55 -0.55 -3.38
C 0.20 2.89 -0.49
C -0.78 0.45 1.03
H 1.02 1.85 3.34
C 0.61 2.61 0.96
H 0.91 -3.76 0.13
H 1.71 0.32 -0.81
H 0.28 3.97 -0.65
H -1.03 -1.05 2.59
C -0.83 0.93 3.36
H 0.57 2.53 -2.55
H -0.76 -3.49 0.58
C 1.02 0.66 -1.58
C 0.99 2.20 -1.59
H 1.63 2.98 1.12
H -0.08 -4.27 -1.88
H -0.87 0.57 4.39
H -2.47 -0.07 2.31
H 0.57 -1.68 1.42
H 1.38 -1.45 -0.09
H 0.09 -2.63 -3.51
H -1.60 -1.12 -0.13
C -0.36 -0.02 -1.44
C -0.63 -0.63 -0.05
C 0.16 -2.23 -2.50
SMILES: C1CC[C@H]2[C@H]3CCN[C@@H]3CCCC[C@H]2NC1

47
C14H26N6O
H -5.90 3.17 0.45
H 1.53 -3.46 2.93
H -0.97 -1.50 0.96
C 0.20 2.06 -1.63
H -2.26 0.56 -0.85
C 0.38 -1.68 3.11
C 1.38 -2.55 2.35
H -0.54 -2.25 3.23
H 0.77 -1.50 4.11
H 1.17 -2.59 -1.02
H 2.35 -2.05 2.31
H 3.43 -0.84 -1.24
N 0.91 -2.90 1.01
N 1.80 -0.24 -2.47
H 1.32 3.02 -3.19
C -3.96 0.86 0.35
C -2.69 0.15 0.06
C -0.65 -0.47 1.10
N -4.19 2.13 0.03
H 1.29 1.82 0.23
H -0.44 1.89 0.40
C 2.52 -0.24 -1.20
H 2.68 -2.58 -0.11
N -5.92 1.24 1.10
O -1.83 0.34 1.17
C 1.91 0.99 -3.24
H -2.89 -0.91 -0.08
H 2.14 -0.42 0.88
H 2.93 1.17 -3.62
H -0.54 1.48 -2.19
H 0.95 -3.90 0.88
H -0.24 3.06 -1.51
H 0.90 0.31 2.42
N -5.01 0.31 1.01
N -5.40 2.30 0.52
C 0.02 -0.34 2.47
C 0.35 1.47 -0.21
H 2.27 2.57 -1.81
H -0.23 -0.44 -1.00
H 1.26 0.87 -4.11
H -0.69 0.17 3.12
C 1.63 -0.74 -0.04
H 2.08 -1.03 -3.04
H 2.84 0.78 -0.98
C 1.47 2.22 -2.46
C 0.25 -0.07 -0.10
C 1.63 -2.26 -0.08
SMILES: C1CC[C@H]2[C@H](CNC1)CNCCC[C@H]2OCc1nn[nH]n1

47
C14H26N6O
N 2.09 -0.09 -2.74
H -0.81 -2.58 2.01
C -0.44 -1.59 2.29
H 3.28 0.53 -1.18
H 1.62 -2.19 2.09
H 1.24 1.78 -2.37
H 1.74 -0.97 -3.09
C -2.93 -0.06 1.24
C -0.28 0.55 -3.30
H -0.54 0.34 1.32
N -3.81 1.50 -0.48
H 2.91 -0.69 1.21
C -0.41 -1.23 -1.42
C 1.17 0.98 -3.12
H 1.94 1.45 2.64
C -0.99 0.05 -2.04
H 0.96 1.01 -0.37
H -2.04 -0.12 -2.29
C 2.47 -0.19 -1.34
H 0.96 -2.43 3.68
C 2.32 0.22 1.05
H 1.03 -0.04 4.16
N 1.59 0.58 2.27
H -0.84 1.39 -3.72
C -0.64 -0.71 1.06
H -2.69 0.12 2.29
N -2.16 2.30 0.77
H -3.87 3.24 -1.57
C 1.45 0.04 -0.21
H -1.22 -1.93 -1.23
H 2.92 -1.18 -1.21
H -0.99 0.85 -1.30
C 0.34 -1.03 -0.10
H 3.04 1.01 0.83
H 2.62 -0.66 3.68
O -2.00 -0.93 0.63
N -3.44 2.72 -0.83
H 0.24 -1.73 -2.13
H -0.30 -0.24 -4.06
H -1.10 -1.23 3.09
N -2.45 3.22 -0.10
H 1.51 1.42 -4.06
C -2.99 1.25 0.53
H -3.90 -0.54 1.17
C 0.97 -1.73 2.84
H 0.83 -1.99 0.12
C 1.60 -0.44 3.32
SMILES: C1CC[C@H]2[C@H](CNC1)CNCCC[C@@H]2OCc1nn[nH]n1